Bonds broken and formed (computed, gas phase, 298.15 K, bond dissociation enthalpies in kJ/mol, machine-learned potential, ±1.8 kJ/mol):

NC=CC=CCl + F (hydrogen fluoride) -> NF + C=CC=CCl; broken N-C in NC=CC=CCl 438.8, F-H in F (hydrogen fluoride) 570.3; formed N-F in NF 291.8, C-H in C=CC=CCl 469.9; ΔH 1009.1 - 761.7 = 247.4 kJ/mol

NC=CC=CF + O (water) -> OC=CF + C=CN; broken C-C in NC=CC=CF 508.5, O-H in O (water) 496.4; formed C-O in OC=CF 464.7, C-H in C=CN 472.2; ΔH 1004.9 - 936.9 = 68.0 kJ/mol

O=CC=CC=CCCO + ClCl (chlorine) -> O=CC=CC=CCl + OCCCl; broken C-C in O=CC=CC=CCCO 432.2, Cl-Cl in ClCl (chlorine) 242.0; formed C-Cl in O=CC=CC=CCl 400.6, C-Cl in OCCCl 360.0; ΔH 674.2 - 760.6 = -86.4 kJ/mol